Bond dissociation enthalpies of CN(CC(N)=O)C(=O)CC#N (calculated, isolated molecules, 298.15 K, machine-learned potential, ±2 kJ/mol)

bond: radicals formed | bond dissociation enthalpy (kJ/mol)
N-H: CN(CC([NH])=O)C(=O)CC#N + hydrogen atom, [H] | 481.8
C-C: [CH2]C(=O)N(C)CC(N)=O + [C]#N | 478.4
C-N: CN(C[C]=O)C(=O)CC#N + amino radical, [NH2] | 423.3
C-H: [CH2]N(CC(N)=O)C(=O)CC#N + hydrogen atom, [H] | 395.5
C-N: C[N]CC(N)=O + N#CC[C]=O | 386.5
C-N: methyl radical, [CH3] + N#CCC(=O)[N]CC(N)=O | 385.2
C-H: CN(CC(N)=O)C(=O)[CH]C#N + hydrogen atom, [H] | 384.7
C-H: CN([CH]C(N)=O)C(=O)CC#N + hydrogen atom, [H] | 376.4
C-N: C[N]C(=O)CC#N + [CH2]C(N)=O | 370.9
C-C: [CH2]N(C)C(=O)CC#N + N[C]=O | 341.4
C-C: CN([C]=O)CC(N)=O + [CH2]C#N | 326.6